Reaction energies, computed (isolated molecules, 298.15 K, ±3 kJ/mol):

| reaction | ΔH (kJ/mol) | ΔG (kJ/mol) |
| --- | --- | --- |
| N#CCc1cccc(N=[N+]=[N-])c1 + C = C#N + CCc1cccc(N=[N+]=[N-])c1 | 34 | 31 |
| CC(C)(CCO)c1ccccc1 + ClCl = CC(C)(c1ccccc1)C(Cl)CO + Cl | -133 | -129 |
| CON1CC(C)CC1=O + ClCl = CON1CC(C)C(Cl)C1=O + Cl | -113 | -111 |
| C#CCC#CCC + C = 2 C#CCC | 12 | 7 |
| COC(=O)c1ccc(C)s1 + O = CO + Cc1ccc(C(=O)O)s1 | 21 | 16 |
| CC(C)(C)C1CC(=O)N(Cl)C1 + C = CC(C)C + CC1CC(=O)N(Cl)C1 | 16 | 8 |